Enthalpies of isomers, calculated (isolated molecules, 298.15 K, machine-learned potential, ±0.3 kcal/mol):

C10H18N4O2:

isomer	relative enthalpy (kcal/mol)
N[C@@H](N[C@]1(O)CCCNCC1)c1cnoc1	0.0
N[C@@H](N[C@@]1(O)CCCNCC1)c1cnoc1	0.8

C12H11NO2:

isomer	relative enthalpy (kcal/mol)
CC#C[C@@H]1C(=O)N[C@H]1Oc1ccccc1	0.0
CC#C[C@@H]1C(=O)N[C@@H]1Oc1ccccc1	1.3

C11H7F3N2O:

isomer	relative enthalpy (kcal/mol)
N#Cc1ccc(/N=C/C=C/OC(F)(F)F)cc1	0.0
N#Cc1ccc(/N=C/C=C\OC(F)(F)F)cc1	0.2
N#Cc1ccc(/N=C\C=C\OC(F)(F)F)cc1	2.2
N#Cc1ccc(/N=C\C=C/OC(F)(F)F)cc1	2.7

C15H30N2O:

isomer	relative enthalpy (kcal/mol)
COCC(C)(C)[C@@H]1C[C@@H]2CCC[C@@H](N(C)C)[C@@]21N	0.0
COCC(C)(C)[C@@H]1C[C@@H]2CCC[C@H](N(C)C)[C@]21N	4.4
COCC(C)(C)[C@@H]1C[C@@H]2CCC[C@H](N(C)C)[C@@]21N	5.2
COCC(C)(C)[C@@H]1C[C@H]2CCC[C@@H](N(C)C)[C@@]21N	6.5